# Geometry and vibrations, computed (gas phase, Å, at the energy minimum)

## O=C(C[N+](=O)[O-])/N=C\C(F)F, C4H4F2N2O3

15
C4H4F2N2O3
H -2.17 0.62 -1.37
H 1.04 1.50 0.47
O -2.77 -1.12 0.85
C 1.74 0.76 0.84
H 2.12 -1.40 0.79
N -1.94 -0.32 0.48
N 0.65 -0.98 -0.54
O 0.27 0.72 -2.05
F 3.00 1.12 0.48
C -1.64 -0.24 -0.98
F 1.69 0.74 2.19
C -0.15 -0.06 -1.22
H -2.00 -1.16 -1.44
O -1.33 0.46 1.19
C 1.50 -0.64 0.33

Frequencies (harmonic, cm-1): 36, 41, 59, 73, 118, 146, 222, 357, 398, 424, 434, 468, 582, 608, 660, 707, 790, 831, 945, 960, 1009, 1116, 1127, 1151, 1198, 1254, 1332, 1362, 1365, 1407, 1436, 1460, 1619, 1752, 1776, 3113, 3142, 3151, 3186
Zero-point energy: 59.8 kcal/mol
Entropy at 298.15 K (vibrations below 60 cm^-1 counted as 60): 435.3 J/(mol K)
Rotational constants (GHz): 1.748, 0.778, 0.616

## CC(=O)[C@@H]1NCNC[C@@H]1C(N)=O, C7H13N3O2

25
C7H13N3O2
N 0.78 0.17 1.23
C -0.71 0.49 -0.76
O -2.10 -0.85 0.68
C -1.19 1.79 -0.10
O 0.95 -1.44 -1.94
H 0.30 1.38 2.85
C 0.28 1.44 1.77
H -0.65 0.62 -1.84
C 1.35 -1.03 -0.86
C -1.65 -0.66 -0.45
H 2.13 -2.18 0.74
H -0.59 2.61 -0.51
H 0.98 2.21 1.45
H -1.34 -1.48 -2.28
H -2.23 1.99 -0.36
H -1.72 1.15 1.73
N -1.05 1.82 1.35
N -1.98 -1.45 -1.50
H -2.48 -2.29 -1.28
H 0.17 -0.57 1.57
H 3.00 -2.36 -0.81
H 3.19 -0.90 0.22
C 2.50 -1.66 -0.14
H 1.34 1.03 -0.55
C 0.71 0.19 -0.22

Frequencies (harmonic, cm-1): 31, 54, 124, 148, 159, 190, 201, 282, 308, 352, 360, 420, 453, 509, 525, 542, 576, 592, 642, 721, 782, 798, 839, 856, 875, 939, 962, 976, 1006, 1034, 1056, 1088, 1123, 1137, 1167, 1184, 1220, 1250, 1277, 1293, 1321, 1347, 1365, 1379, 1397, 1403, 1450, 1461, 1475, 1486, 1493, 1506, 1535, 1634, 1734, 1758, 2974, 3025, 3038, 3053, 3080, 3100, 3121, 3125, 3168, 3477, 3522, 3570, 3700
Zero-point energy: 134.0 kcal/mol
Entropy at 298.15 K (vibrations below 60 cm^-1 counted as 60): 442.5 J/(mol K)
Rotational constants (GHz): 1.214, 0.933, 0.653

## CC(=O)[C@@H]1NCNC[C@H]1C(N)=O, C7H13N3O2

25
C7H13N3O2
O 1.32 1.26 2.11
H -3.31 -0.56 -0.60
C -1.10 1.61 0.62
H -1.22 -0.64 -1.66
N -2.25 1.18 -0.16
C 0.16 0.98 0.03
N 2.47 1.75 0.21
C -0.03 -0.54 -0.02
H -3.09 1.63 0.18
C -2.41 -0.27 -0.08
H 0.30 1.34 -0.99
H -0.07 -0.92 1.00
C 1.22 -2.73 -0.51
C 1.11 -1.26 -0.75
H -1.16 1.32 1.68
N -1.27 -0.94 -0.69
H -1.02 2.70 0.57
H 1.93 -3.17 -1.20
H 3.31 1.83 0.75
H 1.57 -2.89 0.51
H 0.25 -3.20 -0.60
C 1.36 1.33 0.89
H 2.55 1.46 -0.75
H -2.47 -0.63 0.96
O 1.85 -0.65 -1.50

Frequencies (harmonic, cm-1): 33, 56, 96, 126, 142, 162, 216, 277, 299, 326, 352, 398, 464, 498, 509, 552, 572, 589, 623, 648, 756, 815, 828, 885, 930, 944, 966, 974, 1034, 1052, 1078, 1120, 1130, 1153, 1160, 1183, 1200, 1227, 1260, 1306, 1311, 1344, 1364, 1382, 1405, 1418, 1434, 1469, 1475, 1484, 1506, 1510, 1520, 1635, 1756, 1767, 2968, 2994, 3029, 3047, 3078, 3094, 3103, 3124, 3168, 3478, 3533, 3572, 3701
Zero-point energy: 133.8 kcal/mol
Entropy at 298.15 K (vibrations below 60 cm^-1 counted as 60): 450.0 J/(mol K)
Rotational constants (GHz): 1.053, 0.955, 0.596

## C=CCC(O)(O)c1ccc(OC)cc1, C11H14O3

28
C11H14O3
H -1.70 3.61 -1.52
H 3.39 -1.89 2.94
C -0.39 1.84 -1.42
C 1.26 -2.06 1.33
H 3.29 -3.63 3.31
H -0.98 2.08 -4.08
C -1.45 2.83 -3.45
H -2.57 0.86 -1.99
H 2.01 -2.52 3.86
C -0.21 -1.44 -0.48
C 0.61 -2.37 0.13
O 2.04 -3.04 1.85
H 0.77 -3.35 -0.29
C -0.40 -0.18 0.09
H 0.18 1.24 -2.13
H 1.56 -0.54 2.83
H 0.30 2.32 -0.73
H 0.10 1.10 1.73
H -2.08 3.56 -3.93
C -1.23 2.85 -2.13
C 0.25 0.12 1.28
H -2.49 1.09 0.87
O -2.17 0.20 -1.41
C 2.72 -2.74 3.06
H -0.71 -1.69 -1.40
C -1.25 0.87 -0.59
C 1.08 -0.80 1.91
O -1.93 1.68 0.35

Frequencies (harmonic, cm-1): 33, 51, 85, 90, 111, 170, 191, 254, 264, 282, 297, 347, 349, 406, 425, 428, 454, 476, 506, 532, 567, 589, 642, 657, 742, 787, 824, 829, 851, 908, 926, 948, 965, 985, 988, 1032, 1032, 1052, 1082, 1106, 1128, 1176, 1183, 1192, 1213, 1226, 1274, 1290, 1304, 1326, 1332, 1344, 1349, 1434, 1449, 1456, 1480, 1481, 1507, 1518, 1556, 1629, 1664, 1687, 3022, 3059, 3090, 3114, 3141, 3158, 3176, 3191, 3200, 3218, 3220, 3235, 3768, 3815
Zero-point energy: 145.6 kcal/mol
Entropy at 298.15 K (vibrations below 60 cm^-1 counted as 60): 486.4 J/(mol K)
Rotational constants (GHz): 1.959, 0.308, 0.297

## C(=N/c1ccsc1)/n1cnnn1, C6H5N5S

17
C6H5N5S
N -1.06 0.40 1.37
N -0.89 -1.48 2.45
H -0.91 -0.42 -2.25
C 0.10 -0.34 -1.88
H 0.27 -1.16 0.70
N -1.90 0.46 2.44
H 2.44 1.23 -0.04
H 1.07 -2.05 -2.85
C 0.54 0.68 -0.99
N -1.80 -0.65 3.06
C 1.87 0.59 -0.68
H -1.67 2.30 0.89
N -0.32 1.70 -0.51
C -1.01 1.53 0.53
C 1.12 -1.20 -2.20
S 2.59 -0.76 -1.45
C -0.45 -0.82 1.41

Frequencies (harmonic, cm-1): 24, 61, 79, 132, 229, 291, 294, 462, 536, 553, 574, 662, 663, 665, 691, 721, 782, 850, 860, 872, 884, 898, 951, 958, 963, 1019, 1095, 1101, 1154, 1172, 1224, 1251, 1339, 1382, 1416, 1440, 1460, 1495, 1576, 1740, 3200, 3225, 3256, 3258, 3305
Zero-point energy: 72.6 kcal/mol
Entropy at 298.15 K (vibrations below 60 cm^-1 counted as 60): 413.2 J/(mol K)
Rotational constants (GHz): 1.875, 0.533, 0.469

## C(=N\c1ccsc1)/n1cnnn1, C6H5N5S

17
C6H5N5S
N -1.36 4.12 0.28
N -0.61 2.15 0.21
H -1.68 -1.81 0.75
C 0.30 -1.31 -0.07
C 0.36 2.94 0.72
C -0.63 0.77 -0.06
N 0.40 0.08 0.15
H 1.71 -4.17 -1.12
C -0.77 -2.10 0.26
N -1.68 2.93 -0.06
N -0.08 4.16 0.77
H 2.31 -1.60 -0.94
C 1.38 -2.05 -0.63
C 1.09 -3.38 -0.73
H -1.59 0.43 -0.44
S -0.47 -3.74 -0.12
H 1.33 2.57 1.02

Frequencies (harmonic, cm-1): 47, 66, 77, 142, 190, 269, 321, 396, 471, 486, 598, 645, 666, 686, 694, 721, 788, 843, 874, 887, 897, 905, 957, 967, 981, 1028, 1094, 1101, 1177, 1203, 1224, 1253, 1317, 1366, 1436, 1446, 1474, 1513, 1564, 1711, 3135, 3229, 3247, 3259, 3305
Zero-point energy: 72.4 kcal/mol
Entropy at 298.15 K (vibrations below 60 cm^-1 counted as 60): 416.4 J/(mol K)
Rotational constants (GHz): 3.769, 0.322, 0.303